Reaction enthalpies from bond strengths, calculated (isolated molecules, 298.15 K, bond dissociation enthalpies in kJ/mol, ±2 kJ/mol)

O=NCCC1CC1 + OO (hydrogen peroxide) → O=NCCO + OC1CC1 (hydroxycyclopropane): ΔH -204.0 kJ/mol
  broken: C-C in O=NCCC1CC1 407.3, O-O in OO (hydrogen peroxide) 209.5
  formed: C-O in O=NCCO 391.2, C-O in OC1CC1 (hydroxycyclopropane) 429.6

O=NCCC1CO1 + F (hydrogen fluoride) → FCC1CO1 (fluoromethyloxirane) + CN=O: ΔH 59.2 kJ/mol
  broken: C-C in O=NCCC1CO1 242.7, F-H in F (hydrogen fluoride) 570.3
  formed: C-F in FCC1CO1 (fluoromethyloxirane) 454.6, C-H in CN=O 299.2